Calculated forces (±0.009 eV/Å), one bond to hydrogen stretched or pressed. Atoms in the order of the SMILES, hydrogens last

molecule	bond	relaxed length (Å)	length (Å)	force on H, away from its neighbour (eV/Å)	energy above the relaxed shape (eV)
CSCC[C@@H](C)N[N+](=O)[O-]	C1–H12	1.088	0.956	6.514	0.374
C[S@@](=O)[C@H]1C[C@H]1S	S7–H15	1.343	1.612	-3.285	0.568